Computed acidities of C#CC1CN(O)CCO1 (isolated molecules, 298.15 K, machine-learned potential, ±0.5 kcal/mol)

| ion formed | atom | deprotonation enthalpy (kcal/mol) |
| --- | --- | --- |
| [C-]#CC1CN(O)CCO1 | C | 366.7 |
| C#CC1CN([O-])CCO1 | O | 367.8 |